Calculated tautomeric equilibria (gas phase, 298.15 K, machine-learned potential, ±1.4 kJ/mol):

tautomer A: tautomer B | ΔH (A to B) (kJ/mol) | ΔG (A to B) (kJ/mol)
CC(=O)C(C)(N)O: C=C(O)C(C)(N)O | 53 | 57